Bond strengths (calculated, isolated molecules, 298.15 K, ±0.02 eV)

**O=C(O)c1cscn1**

bond	radicals formed	bond dissociation enthalpy (eV)
C-H	O=C(O)c1[c]scn1 + hydrogen atom, [H]	5.251
C-H	O=C(O)c1cs[c]n1 + hydrogen atom, [H]	4.907
O-H	[O]C(=O)c1cscn1 + hydrogen atom, [H]	4.833
C-O	O=[C]c1cscn1 + hydroxyl radical, [OH]	4.804
C-C	O=[C]O + [c]1cscn1	4.681

**C=COC(C=C)[N+](=O)[O-]**

bond	radicals formed	bond dissociation enthalpy (eV)
C-H	[CH]=COC(C=C)[N+](=O)[O-] + hydrogen atom, [H]	4.949
C-H	[CH]=CC(OC=C)[N+](=O)[O-] + hydrogen atom, [H]	4.881
C-H	C=[C]C(OC=C)[N+](=O)[O-] + hydrogen atom, [H]	4.838
C-H	C=[C]OC(C=C)[N+](=O)[O-] + hydrogen atom, [H]	4.808
C-O	vinyl radical, [CH]=C + C=CC([O])[N+](=O)[O-]	4.404
C-C	C=CO[CH][N+](=O)[O-] + vinyl radical, [CH]=C	4.216
C-H	C=CO[C](C=C)[N+](=O)[O-] + hydrogen atom, [H]	3.774
C-O	C=C[O] + C=C[CH][N+](=O)[O-]	2.155
C-N	C=C[CH]OC=C + O=[N+][O-]	1.910